Vibrations, computed (gas phase, harmonic):

**c1csc([C@@H]2CSCS2)c1, C7H8S3**

Vibrational wavenumbers, cm⁻¹: 31, 56, 101, 124, 222, 292, 297, 401, 446, 519, 588, 625, 654, 712, 713, 747, 758, 766, 793, 845, 871, 875, 916, 939, 1029, 1062, 1096, 1100, 1151, 1197, 1212, 1220, 1250, 1283, 1337, 1400, 1465, 1479, 1479, 1574, 3054, 3073, 3073, 3121, 3137, 3206, 3224, 3253
Zero-point energy: 84.0 kcal/mol
Entropy at 298.15 K (vibrations below 60 cm^-1 counted as 60): 414.9 J/(mol K)
Rotational constants (GHz): 2.139, 0.511, 0.472

**Br[C@@H]1N[C@@H]1C1CC1, C5H8BrN**

Vibrational wavenumbers, cm⁻¹: 84, 110, 220, 263, 337, 493, 562, 618, 760, 796, 841, 874, 897, 929, 947, 1014, 1057, 1088, 1094, 1130, 1141, 1175, 1198, 1206, 1233, 1259, 1334, 1400, 1465, 1469, 1516, 3123, 3145, 3157, 3168, 3190, 3235, 3255, 3528
Zero-point energy: 77.6 kcal/mol
Entropy at 298.15 K (vibrations below 60 cm^-1 counted as 60): 357.1 J/(mol K)
Rotational constants (GHz): 3.627, 1.106, 0.942